# Electron affinities of radicals, calculated (isolated molecules, 298.15 K, machine-learned potential, ±2 kJ/mol)

radical: anion | electron affinity (kJ/mol)
COc1ccc([C](C=O)C=CN(C)C)cc1: COc1ccc([C-](C=O)C=CN(C)C)cc1 | 152.7
CP(C)[C](C=O)C=CN: CP(C)[C-](C=O)C=CN | 188.4
CP(C)C(C=O)C=C[NH]: CP(C)C(C=O)C=C[NH-] | 166.6
CP(C)[C](C=O)C=COc1ccccc1: CP(C)[C-](C=O)C=COc1ccccc1 | 224.8
CP(C)[C](C=O)C=C[N+](=O)[O-]: CP(C)[C-](C=O)C=C[N+](=O)[O-] | 308.1